# Geometry and vibrations, computed (isolated molecules, Å, at the energy minimum)

## C=CC[C@H](C=O)C(C)C, C8H14O

Harmonic vibrations (cm^-1): 61, 74, 86, 99, 199, 220, 237, 255, 266, 306, 350, 421, 439, 543, 628, 668, 819, 870, 916, 932, 934, 958, 972, 1000, 1006, 1033, 1051, 1130, 1152, 1186, 1217, 1264, 1267, 1316, 1328, 1357, 1374, 1396, 1411, 1424, 1431, 1457, 1482, 1493, 1506, 1513, 1518, 1692, 1776, 2904, 3002, 3008, 3034, 3036, 3048, 3097, 3111, 3112, 3114, 3116, 3139, 3167, 3233
Zero-point energy: 533 kJ/mol
Entropy at 298.15 K (vibrations below 60 cm^-1 counted as 60): 427.6 J/(mol K)
Rotational constants (GHz): 1.937, 1.182, 0.856

23
C=CC[C@H](C=O)C(C)C C8H14O
C -1.88 -1.40 -0.58
C 0.44 2.06 0.88
O 1.00 -1.92 -1.74
H -1.12 -0.27 1.04
C 1.15 0.94 0.13
H -0.12 -1.65 0.59
C 2.02 0.11 1.07
H -0.14 2.68 0.21
H -3.96 -1.53 -0.93
H -1.63 -2.08 -1.39
C -3.16 -1.11 -0.33
H 1.42 -0.32 1.88
H 2.79 0.73 1.52
C 0.15 0.07 -0.66
H 1.51 -0.10 -2.40
C -0.73 -0.83 0.19
H 1.17 2.69 1.39
H 2.51 -0.72 0.55
H -0.48 0.75 -1.24
C 0.94 -0.72 -1.69
H -0.23 1.65 1.64
H -3.44 -0.44 0.47
H 1.81 1.41 -0.61

## C=CC[C@H](C=O)C(F)F, C6H8F2O

Harmonic vibrations (cm^-1): 52, 66, 77, 107, 187, 206, 231, 314, 408, 450, 536, 629, 653, 683, 828, 882, 946, 958, 981, 1022, 1050, 1096, 1104, 1171, 1175, 1244, 1270, 1326, 1339, 1367, 1406, 1426, 1428, 1462, 1494, 1696, 1780, 2979, 3026, 3062, 3109, 3122, 3138, 3147, 3239
Zero-point energy: 346 kJ/mol
Entropy at 298.15 K (vibrations below 60 cm^-1 counted as 60): 411.1 J/(mol K)
Rotational constants (GHz): 1.867, 1.254, 0.901

17
C=CC[C@H](C=O)C(F)F C6H8F2O
H 0.03 0.95 2.16
C -1.76 -0.18 -1.49
H -1.82 0.30 -2.48
C 0.43 0.06 1.68
H 1.41 0.97 -0.71
H 0.01 -1.50 0.28
C 1.63 -0.38 2.03
F 0.35 1.57 -2.28
C -0.69 0.36 -0.55
H 2.21 0.11 2.79
H -1.41 -0.83 1.05
C -0.44 -0.57 0.64
F 0.98 -0.50 -1.98
O -2.52 -1.06 -1.18
C 0.58 0.63 -1.33
H 2.06 -1.26 1.57
H -1.04 1.33 -0.20

## C=CC[C@H](C=O)CBr, C6H9BrO

Harmonic vibrations (cm^-1): 46, 67, 89, 144, 169, 207, 237, 347, 415, 477, 575, 660, 748, 823, 857, 903, 917, 950, 1009, 1016, 1039, 1101, 1155, 1188, 1240, 1267, 1295, 1329, 1356, 1372, 1421, 1461, 1484, 1491, 1695, 1776, 2916, 3026, 3036, 3103, 3118, 3138, 3148, 3185, 3240
Zero-point energy: 360 kJ/mol
Entropy at 298.15 K (vibrations below 60 cm^-1 counted as 60): 411.4 J/(mol K)
Rotational constants (GHz): 1.701, 0.890, 0.660

17
C=CC[C@H](C=O)CBr C6H9BrO
Br 1.97 2.13 -0.22
C 0.61 1.29 0.88
H -0.34 1.64 0.49
H 1.73 -0.52 1.13
H -0.19 -1.94 1.88
C 0.43 -0.82 -0.55
C -0.92 -0.45 -1.07
H 1.20 -0.49 -1.25
H -1.78 -0.79 -0.50
C -0.22 -0.84 1.85
O -0.96 -0.22 2.57
H 0.52 -1.91 -0.47
C 0.72 -0.21 0.83
C -1.12 0.28 -2.17
H -2.12 0.52 -2.51
H -0.29 0.64 -2.76
H 0.76 1.68 1.88